A relaxed molecule: computed positions (Å); atoms in the order of the SMILES, hydrogens last

C#CCC(=O)/C=C\[C@@H](O)CO

Angles: C1–C2–C3 179°, C2–C3–C4 114°, C3–C4–O5 119°, C3–C4–C6 117°, O5–C4–C6 124°, C4–C6–C7 124°, C6–C7–C8 126°, C7–C8–O9 111°, C7–C8–C10 111°, O9–C8–C10 106°, C8–C10–O11 111°

atom  x (Å)   y (Å)   z (Å)
C1    2.278   3.455   0.525
C2    2.480   2.368   0.046
C3    2.698   1.046   -0.532
C4    1.453   0.168   -0.532
O5    1.206   -0.517  -1.509
C6    0.639   0.160   0.696
C7    -0.614  -0.311  0.765
C8    -1.413  -0.875  -0.386
O9    -0.924  -2.148  -0.784
C10   -2.855  -1.099  0.015
O11   -2.949  -2.031  1.073
H12   2.106   4.416   0.942
H13   3.462   0.517   0.045
H14   3.051   1.118   -1.559
H15   1.098   0.590   1.577
H16   -1.115  -0.289  1.725
H17   -1.376  -0.177  -1.228
H18   -0.060  -1.977  -1.179
H19   -3.298  -0.169  0.368
H20   -3.412  -1.441  -0.861
H21   -2.452  -2.804  0.793